Calculated enthalpies of isomers (gas phase, 298.15 K)

**C13H10N2O (±3 kJ/mol)**

isomer: ΔH relative to the lowest isomer listed (kJ/mol)
C#Cc1nccc(-c2ccc(OC)cc2)n1: 287
CC#Cc1nccc(Oc2ccccc2)n1: 254
N#Cc1ccc(-c2ccc([C@H]3CO3)[nH]2)cc1: 205
CC(=O)Nc1cccc2ccc(C#N)cc12: 17
CC(=O)Nc1ccc2cccc(C#N)c2c1: 5
Oc1nc2ccc(-c3ccccc3)cc2[nH]1: 0

**C9H12O2Si (±2 kJ/mol)**

C=CO[C@H](/C=C/[SiH3])c1ccco1: 230
C=CO[C@H]([SiH3])/C=C/c1ccco1: 222
C=C(CO/C=C/[SiH3])c1ccco1: 200
[SiH3]/C=C/OCOc1ccccc1: 117
COc1ccc(CC(=O)[SiH3])cc1: 88
O/C(=C\[SiH3])COc1ccccc1: 86
O=C(Cc1ccccc1)[C@H](O)[SiH3]: 25
O=C(C[SiH3])[C@H](O)c1ccccc1: 0

**C10H16N2O2 (±1 kJ/mol)**

CC(C)[C@H]1CC[C@@H](C#C[N+](=O)[O-])CN1: 11
CC(C)[C@H]1CC[C@H](C#C[N+](=O)[O-])CN1: 0

**C15H18O3 (±1.2 kJ/mol)**

COC(=O)[C@H]1CCC(=O)[C@@H](Cc2ccccc2)C1: 2
COC(=O)[C@H]1CCC(=O)[C@H](Cc2ccccc2)C1: 0